**Calculated enthalpies of homolysis (gas phase, 298.15 K, some bonds left out, ±2 kJ/mol)**

CS(=O)(=O)N1CCN(Cl)CC1:

bond,radicals formed,enthalpy of homolysis (kJ/mol)
C-S,[CH3] + O=[S](=O)N1CCN(Cl)CC1,310.2
N-S,C[S](=O)=O + ClN1CC[N]CC1,301.9
Cl-N,CS(=O)(=O)N1CC[N]CC1 + [Cl],247.9
C-H,[CH2]S(=O)(=O)N1CCN(Cl)CC1 + [H],433.3
C-H,CS(=O)(=O)N1[CH]CN(Cl)CC1 + [H],399.7

CC(=O)C(C=O)C=CN(C)C:

bond,radicals formed,enthalpy of homolysis (kJ/mol)
C-C,[CH3] + CN(C)C=CC([C]=O)C=O,354.2
C-C,C[C]=O + CN(C)C=C[CH]C=O,234.3
C-C,CC(=O)[CH]C=CN(C)C + [CH]=O,240.5
C-C,CC(=O)[CH]C=O + [CH]=CN(C)C,382.4
C-N,[CH]=CC(C=O)C(C)=O + C[N]C,404.9
C-N,C[N]C=CC(C=O)C(C)=O + [CH3],278.3
C-H,[CH2]C(=O)C(C=O)C=CN(C)C + [H],403.0
C-H,CC(=O)[C](C=O)C=CN(C)C + [H],297.3
C-H,CC(=O)C([C]=O)C=CN(C)C + [H],373.1
C-H,CC(=O)C([C]=CN(C)C)C=O + [H],460.5
C-H,CC(=O)C(C=O)C=[C]N(C)C + [H],440.3
C-H,[CH2]N(C)C=CC(C=O)C(C)=O + [H],381.5

CC(=O)Oc1cnccc1C(C)=O:

bond,radicals formed,enthalpy of homolysis (kJ/mol)
C-C,[CH3] + CC(=O)c1ccncc1O[C]=O,401.1
C-O,C[C]=O + CC(=O)c1ccncc1[O],320.0
C-O,CC([O])=O + CC(=O)c1[c]cncc1,410.1
C-C,CC(=O)Oc1[c]ccnc1 + C[C]=O,402.3
C-C,CC(=O)Oc1cnccc1[C]=O + [CH3],358.1
C-H,[CH2]C(=O)Oc1cnccc1C(C)=O + [H],413.8
C-H,CC(=O)Oc1[c]nccc1C(C)=O + [H],453.1
C-H,CC(=O)Oc1cn[c]cc1C(C)=O + [H],453.0
C-H,CC(=O)Oc1cnc[c]c1C(C)=O + [H],469.0
C-H,[CH2]C(=O)c1ccncc1OC(C)=O + [H],402.0